Calculated geometry (gas phase, Å, at the energy minimum)

O=C1O[C@H](F)C[C@H]1c1ccccc1, C10H9FO2

Rotational constants (GHz): 1.908, 0.472, 0.434

22
O=C1O[C@H](F)C[C@H]1c1ccccc1
O 0.7584 2.3008 -1.4195
C 1.1957 1.7228 -0.4772
O 1.9457 2.3659 0.4811
C 2.3781 1.4573 1.4533
F 3.6499 1.0467 1.1261
C 1.4303 0.2783 1.3880
C 1.0554 0.2545 -0.0940
C -0.2876 -0.3348 -0.4154
C -0.3780 -1.5961 -0.9969
C -1.6191 -2.1700 -1.2540
C -2.7825 -1.4821 -0.9337
C -2.7002 -0.2178 -0.3579
C -1.4604 0.3517 -0.1005
H 2.4390 1.9776 2.4035
H 1.9019 -0.6328 1.7427
H 0.5483 0.4850 1.9935
H 1.8285 -0.2736 -0.6566
H 0.5271 -2.1315 -1.2535
H -1.6745 -3.1493 -1.7073
H -3.7477 -1.9232 -1.1368
H -3.6014 0.3275 -0.1165
H -1.4070 1.3430 0.3315

O=C1O[C@H](F)C[C@@H]1c1ccccc1, C10H9FO2

Rotational constants (GHz): 1.501, 0.593, 0.494

22
O=C1O[C@H](F)C[C@@H]1c1ccccc1
O -0.9455 0.7593 2.6598
C 0.0809 0.6296 2.0738
O 1.1269 1.5054 2.2407
C 2.1874 1.1983 1.3860
F 2.1551 2.0778 0.3278
C 1.9760 -0.2288 0.9012
C 0.4806 -0.4711 1.0950
C -0.3975 -0.4283 -0.1361
C -0.0984 0.3787 -1.2324
C -0.9500 0.4121 -2.3317
C -2.1087 -0.3548 -2.3459
C -2.4154 -1.1566 -1.2522
C -1.5647 -1.1906 -0.1543
H 3.1165 1.3812 1.9164
H 2.5547 -0.9012 1.5311
H 2.3134 -0.3398 -0.1247
H 0.2962 -1.4132 1.6084
H 0.7905 0.9928 -1.2320
H -0.7065 1.0428 -3.1748
H -2.7680 -0.3272 -3.2015
H -3.3143 -1.7564 -1.2531
H -1.8091 -1.8099 0.6986

O=C1O[C@H](O)C[C@@H]1CO, C5H8O4

Rotational constants (GHz): 2.027, 1.825, 1.335

17
O=C1O[C@H](O)C[C@@H]1CO
O 1.3859 -0.4151 -2.2245
C 0.9301 -0.5834 -1.1310
O 0.3958 -1.7534 -0.7247
C -0.2480 -1.6203 0.5621
O -1.6158 -1.5521 0.4159
C 0.3910 -0.3748 1.1893
C 0.8640 0.4433 -0.0076
C -0.0409 1.5904 -0.4097
O -1.3627 1.0757 -0.5630
H -0.0337 -2.5376 1.0994
H -1.8254 -0.6849 0.0423
H -0.3288 0.1417 1.8194
H 1.2383 -0.6742 1.8024
H 1.8658 0.8471 0.1294
H 0.3158 2.0111 -1.3506
H -0.0252 2.3621 0.3625
H -1.9062 1.7242 -1.0116

O=C1O[C@H](S)C[C@H]1Br, C4H5BrO2S

Rotational constants (GHz): 2.159, 0.687, 0.570

13
O=C1O[C@H](S)C[C@H]1Br
O 1.3769 -1.9925 -1.3346
C 0.7451 -1.1360 -0.7992
O 1.0882 0.1776 -0.8344
C 0.1562 0.9724 -0.0776
S 0.9952 2.2336 0.8770
C -0.5482 -0.0163 0.8474
C -0.5242 -1.2844 0.0251
Br -2.0172 -1.3496 -1.2234
H -0.5329 1.4335 -0.7812
H 1.2853 3.0331 -0.1547
H -1.5403 0.3135 1.1375
H 0.0583 -0.1683 1.7436
H -0.5425 -2.2165 0.5746

O=C1O[C@H](S)C[C@@H]1Br, C4H5BrO2S

Rotational constants (GHz): 1.552, 0.971, 0.722

13
O=C1O[C@H](S)C[C@@H]1Br
O 0.3614 2.0844 1.7224
C 0.1201 1.2357 0.9219
O -1.1415 0.8761 0.5792
C -1.1523 -0.1797 -0.3940
S -1.7320 -1.7409 0.2974
C 0.2613 -0.1838 -0.9918
C 1.1095 0.4132 0.1098
Br 1.8946 -0.9232 1.2897
H -1.9065 0.0872 -1.1286
H -0.6146 -2.0224 0.9789
H 0.2816 0.4962 -1.8449
H 0.5791 -1.1674 -1.3185
H 1.9393 1.0245 -0.2214